Conformers, computed (gas phase, atoms numbered as in the SMILES, hydrogens last, machine-learned potential, ±0.1 kcal/mol):

O=C(S)C1CC1:

| conformer | shape | energy above the lowest (kcal/mol) |
| --- | --- | --- |
| 1 | O1-C2-S3-H7 0°; O1-C2-C4-C5 33° | 0.00 |
| 2 | O1-C2-S3-H7 179°; O1-C2-C4-C5 33° | 1.42 |

CO[C@H]1CCCC[C@]1(NO)C(F)F:

| conformer | shape | energy above the lowest (kcal/mol) |
| --- | --- | --- |
| 1 | C1-O2-C3-C4 89°; C7-C8-N9-O10 -68°; C8-N9-O10-H27 125°; C7-C8-C11-F12 -71°; O2 on C3 equatorial; N9 on C8 axial; C11 on C8 equatorial | 0.00 |
| 2 | C1-O2-C3-C4 93°; C7-C8-N9-O10 161°; C8-N9-O10-H27 108°; C7-C8-C11-F12 177°; O2 on C3 axial; N9 on C8 equatorial; C11 on C8 axial | 1.13 |
| 3 | C1-O2-C3-C4 80°; C7-C8-N9-O10 -36°; C8-N9-O10-H27 -104°; C7-C8-C11-F12 60°; O2 on C3 axial; N9 on C8 equatorial; C11 on C8 axial; hydrogen bond N9-H···O2 2.06 Å | 2.19 |
| 4 | C1-O2-C3-C4 74°; C7-C8-N9-O10 52°; C8-N9-O10-H27 53°; C7-C8-C11-F12 -65°; O2 on C3 axial; N9 on C8 equatorial; C11 on C8 axial; hydrogen bond O10-H···O2 1.86 Å | 3.00 |
| 5 | C1-O2-C3-C4 78°; C7-C8-N9-O10 169°; C8-N9-O10-H27 -116°; C7-C8-C11-F12 67°; O2 on C3 axial; N9 on C8 equatorial; C11 on C8 axial | 3.91 |

CO[C@H]1CCCC[C@@]1(NO)C(F)F:

| conformer | shape | energy above the lowest (kcal/mol) |
| --- | --- | --- |
| 1 | C1-O2-C3-C4 77°; C7-C8-N9-O10 172°; C8-N9-O10-H27 128°; C7-C8-C11-F12 -74°; O2 on C3 axial; N9 on C8 axial; C11 on C8 equatorial | 0.00 |
| 2 | C1-O2-C3-C4 86°; C7-C8-N9-O10 34°; C8-N9-O10-H27 103°; C7-C8-C11-F12 171°; O2 on C3 axial; N9 on C8 axial; C11 on C8 equatorial | 0.11 |
| 3 | C1-O2-C3-C4 139°; C7-C8-N9-O10 -57°; C8-N9-O10-H27 -125°; C7-C8-C11-F12 -60°; O2 on C3 equatorial; N9 on C8 equatorial; C11 on C8 axial | 0.58 |
| 4 | C1-O2-C3-C4 78°; C7-C8-N9-O10 67°; C8-N9-O10-H27 -121°; C7-C8-C11-F12 -150°; O2 on C3 equatorial; N9 on C8 equatorial; C11 on C8 axial | 1.57 |
| 5 | C1-O2-C3-C4 64°; C7-C8-N9-O10 177°; C8-N9-O10-H27 41°; C7-C8-C11-F12 -47°; O2 on C3 equatorial; N9 on C8 equatorial; C11 on C8 axial; hydrogen bond O10-H···O2 1.89 Å | 2.90 |

CCOc1cc(C(C)=O)cc(C)c1CO:

| conformer | shape | energy above the lowest (kcal/mol) |
| --- | --- | --- |
| 1 | C1-C2-O3-C4 -179°; C2-O3-C4-C5 -2°; C5-C6-C7-C8 -180°; C11-C13-C14-O15 -116°; C13-C14-O15-H31 -61° | 0.00 |
| 2 | C1-C2-O3-C4 -76°; C2-O3-C4-C5 -7°; C5-C6-C7-C8 -178°; C11-C13-C14-O15 -115°; C13-C14-O15-H31 -61° | 1.03 |
| 3 | C1-C2-O3-C4 180°; C2-O3-C4-C5 -1°; C5-C6-C7-C8 1°; C11-C13-C14-O15 -116°; C13-C14-O15-H31 -62° | 1.03 |
| 4 | C1-C2-O3-C4 -180°; C2-O3-C4-C5 0°; C5-C6-C7-C8 -179°; C11-C13-C14-O15 76°; C13-C14-O15-H31 174° | 2.37 |

C=CCCC(=O)C(=O)CC(=C)C:

| conformer | shape | energy above the lowest (kcal/mol) |
| --- | --- | --- |
| 1 | C1-C2-C3-C4 118°; C2-C3-C4-C5 179°; C3-C4-C5-O6 -1°; C4-C5-C7-O8 16°; C5-C7-C9-C10 85° | 0.00 |
| 2 | C1-C2-C3-C4 116°; C2-C3-C4-C5 70°; C3-C4-C5-O6 5°; C4-C5-C7-O8 17°; C5-C7-C9-C10 86° | 0.06 |
| 3 | C1-C2-C3-C4 0°; C2-C3-C4-C5 72°; C3-C4-C5-O6 19°; C4-C5-C7-O8 -16°; C5-C7-C9-C10 -85° | 0.23 |
| 4 | C1-C2-C3-C4 -115°; C2-C3-C4-C5 49°; C3-C4-C5-O6 -127°; C4-C5-C7-O8 25°; C5-C7-C9-C10 179° | 0.35 |
| 5 | C1-C2-C3-C4 -117°; C2-C3-C4-C5 49°; C3-C4-C5-O6 -123°; C4-C5-C7-O8 20°; C5-C7-C9-C10 175° | 0.40 |

C=C[C@H](CCl)C[C@@H](C=C)c1cccs1:

| conformer | shape | energy above the lowest (kcal/mol) |
| --- | --- | --- |
| 1 | C1-C2-C3-C4 -118°; C2-C3-C4-Cl5 174°; C2-C3-C6-C7 -65°; C3-C6-C7-C8 172°; C6-C7-C8-C9 124° | 0.00 |
| 2 | C1-C2-C3-C4 -118°; C2-C3-C4-Cl5 -69°; C2-C3-C6-C7 178°; C3-C6-C7-C8 58°; C6-C7-C8-C9 -121° | 0.97 |
| 3 | C1-C2-C3-C4 106°; C2-C3-C4-Cl5 167°; C2-C3-C6-C7 -68°; C3-C6-C7-C8 179°; C6-C7-C8-C9 2° | 1.49 |
| 4 | C1-C2-C3-C4 126°; C2-C3-C4-Cl5 -72°; C2-C3-C6-C7 -180°; C3-C6-C7-C8 57°; C6-C7-C8-C9 -122° | 2.15 |
| 5 | C1-C2-C3-C4 16°; C2-C3-C4-Cl5 170°; C2-C3-C6-C7 -60°; C3-C6-C7-C8 -180°; C6-C7-C8-C9 1° | 2.17 |